**Computed conformers (gas phase, atoms numbered as in the SMILES, hydrogens last, machine-learned potential, ±0.4 kJ/mol)**

**C#C[C@H]1C(=O)NC(=O)[C@@H]1c1ccc(OC)cc1**

conformer: shape | energy above the lowest (kJ/mol)
1: C7-C9-C10-C11 -40°; C12-C13-O14-C15 -180° | 0.0
2: C7-C9-C10-C11 132°; C12-C13-O14-C15 0° | 0.0
3: C7-C9-C10-C11 151°; C12-C13-O14-C15 -178° | 0.2
4: C7-C9-C10-C11 121°; C12-C13-O14-C15 0° | 1.6

**CC(C)CCCCC[N+](=O)[O-]**

1: C1-C2-C4-C5 64°; C2-C4-C5-C6 176°; C4-C5-C6-C7 180°; C5-C6-C7-C8 178°; C6-C7-C8-N9 61° | 0.0
2: C1-C2-C4-C5 180°; C2-C4-C5-C6 53°; C4-C5-C6-C7 59°; C5-C6-C7-C8 180°; C6-C7-C8-N9 61° | 0.7
3: C1-C2-C4-C5 57°; C2-C4-C5-C6 59°; C4-C5-C6-C7 176°; C5-C6-C7-C8 178°; C6-C7-C8-N9 61° | 1.0
4: C1-C2-C4-C5 -175°; C2-C4-C5-C6 172°; C4-C5-C6-C7 59°; C5-C6-C7-C8 56°; C6-C7-C8-N9 58° | 1.5
5: C1-C2-C4-C5 -58°; C2-C4-C5-C6 -55°; C4-C5-C6-C7 -59°; C5-C6-C7-C8 -177°; C6-C7-C8-N9 62° | 2.3

**CC(=O)c1nc(CC[C@H](Cc2ccsn2)C(=O)O)n[nH]1**

1: C1-C2-C4-N5 -4°; N5-C6-C7-C8 -55°; C6-C7-C8-C9 -85°; C7-C8-C9-C10 51°; C8-C9-C10-C11 60° | 0.0
2: C1-C2-C4-N5 0°; N5-C6-C7-C8 -79°; C6-C7-C8-C9 64°; C7-C8-C9-C10 -169°; C8-C9-C10-C11 -58° | 7.8
3: C1-C2-C4-N5 0°; N5-C6-C7-C8 -87°; C6-C7-C8-C9 56°; C7-C8-C9-C10 180°; C8-C9-C10-C11 176° | 9.8
4: C1-C2-C4-N5 0°; N5-C6-C7-C8 98°; C6-C7-C8-C9 -58°; C7-C8-C9-C10 -51°; C8-C9-C10-C11 -58° | 10.7
5: C1-C2-C4-N5 -2°; N5-C6-C7-C8 -55°; C6-C7-C8-C9 -76°; C7-C8-C9-C10 57°; C8-C9-C10-C11 151°; hydrogen bond O18-H···N15 1.80 Å | 12.6

**NN([C@H](C(=O)[C@@H]1CCOC1)C1CCC1)[C@]1(F)CCCSC1**

1: H22-N1-N2-C3 94°; N1-N2-C3-C4 62°; N2-C3-C4-O5 -131°; C3-C4-C6-C7 -115°; N2-C3-C11-C12 -179° | 0.0
2: H22-N1-N2-C3 -60°; N1-N2-C3-C4 74°; N2-C3-C4-O5 -59°; C3-C4-C6-C7 -80°; N2-C3-C11-C12 178°; hydrogen bond N1-H···O5 2.17 Å | 2.2
3: H22-N1-N2-C3 168°; N1-N2-C3-C4 -51°; N2-C3-C4-O5 137°; C3-C4-C6-C7 -120°; N2-C3-C11-C12 161°; N2 on C15 equatorial; F16 on C15 axial | 2.8
4: H22-N1-N2-C3 -86°; N1-N2-C3-C4 62°; N2-C3-C4-O5 -17°; C3-C4-C6-C7 -57°; N2-C3-C11-C12 99°; N2 on C15 equatorial; F16 on C15 axial | 6.2